## Effects of one substituent (computed, isolated molecules, 298.15 K, ±0.5 kcal/mol)

### Bond dissociation enthalpy

| substituent | molecule | product | bond dissociation enthalpy (kcal/mol) |
| --- | --- | --- | --- |
| phenyl | N#CC(CC=O)Cc1ccccc1 | N#CC([CH]c1ccccc1)CC=O + [H] | 90.8 |
| 4-methylphenyl | Cc1ccc(CC(C#N)CC=O)cc1 | Cc1ccc([CH]C(C#N)CC=O)cc1 + [H] | 90.8 |
| methoxycarbonyl | COC(=O)CC(C#N)CC=O | COC(=O)[CH]C(C#N)CC=O + [H] | 96.8 |
| acetamido | CC(=O)NCC(C#N)CC=O | CC(=O)N[CH]C(C#N)CC=O + [H] | 97.0 |
| chloro | N#CC(CCl)CC=O | N#CC([CH]Cl)CC=O + [H] | 98.8 |
| tert-butyl | CC(C)(C)CC(C#N)CC=O | CC(C)(C)[CH]C(C#N)CC=O + [H] | 99.9 |
| H | CC(C#N)CC=O | [CH2]C(C#N)CC=O + [H] | 103.1 |

### Deprotonation enthalpy

| substituent | molecule | product | deprotonation enthalpy (kcal/mol) |
| --- | --- | --- | --- |
| nitro | CC(=O)Nc1c[nH]c([N+](=O)[O-])n1 | CC(=O)Nc1c[n-]c([N+](=O)[O-])n1 | 325.2 |
| cyano | CC(=O)Nc1c[nH]c(C#N)n1 | CC(=O)Nc1c[n-]c(C#N)n1 | 325.7 |
| methylsulfonyl | CC(=O)Nc1c[nH]c(S(C)(=O)=O)n1 | CC(=O)Nc1c[n-]c(S(C)(=O)=O)n1 | 329.2 |
| trifluoromethyl | CC(=O)Nc1c[nH]c(C(F)(F)F)n1 | CC(=O)Nc1c[n-]c(C(F)(F)F)n1 | 330.3 |
| carboxy | CC(=O)Nc1c[nH]c(C(=O)O)n1 | CC(=O)Nc1c[n-]c(C(=O)O)n1 | 330.5 |
| bromo | CC(=O)Nc1c[nH]c(Br)n1 | CC(=O)Nc1c[n-]c(Br)n1 | 333.5 |
| formyl | CC(=O)Nc1c[nH]c(C=O)n1 | CC(=O)Nc1c[n-]c(C=O)n1 | 333.9 |
| chloro | CC(=O)Nc1c[nH]c(Cl)n1 | CC(=O)Nc1c[n-]c(Cl)n1 | 334.1 |
| fluoro | CC(=O)Nc1c[nH]c(F)n1 | CC(=O)Nc1c[n-]c(F)n1 | 334.4 |
| hydroxymethyl | CC(=O)Nc1c[nH]c(CO)n1 | CC(=O)Nc1c[n-]c(CO)n1 | 336.0 |
| phenyl | CC(=O)Nc1c[nH]c(-c2ccccc2)n1 | CC(=O)Nc1c[n-]c(-c2ccccc2)n1 | 336.6 |
| ethynyl | C#Cc1nc(NC(C)=O)c[nH]1 | C#Cc1nc(NC(C)=O)c[n-]1 | 336.8 |
| mercapto | CC(=O)Nc1c[nH]c(S)n1 | CC(=O)Nc1c[n-]c(S)n1 | 336.9 |
| acetyl | CC(=O)Nc1c[nH]c(C(C)=O)n1 | CC(=O)Nc1c[n-]c(C(C)=O)n1 | 337.3 |
| methoxycarbonyl | COC(=O)c1nc(NC(C)=O)c[nH]1 | COC(=O)c1nc(NC(C)=O)c[n-]1 | 337.3 |
| acetamido | CC(=O)Nc1c[nH]c(NC(C)=O)n1 | CC(=O)Nc1c[n-]c(NC(C)=O)n1 | 338.0 |
| acetoxy | CC(=O)Nc1c[nH]c(OC(C)=O)n1 | CC(=O)Nc1c[n-]c(OC(C)=O)n1 | 338.3 |
| carbamoyl | CC(=O)Nc1c[nH]c(C(N)=O)n1 | CC(=O)Nc1c[n-]c(C(N)=O)n1 | 338.5 |
| methylthio | CSc1nc(NC(C)=O)c[nH]1 | CSc1nc(NC(C)=O)c[n-]1 | 339.3 |
| vinyl | C=Cc1nc(NC(C)=O)c[nH]1 | C=Cc1nc(NC(C)=O)c[n-]1 | 339.5 |
| dimethylamino | CC(=O)Nc1c[nH]c(N(C)C)n1 | CC(=O)Nc1c[n-]c(N(C)C)n1 | 341.1 |
| aminomethyl | CC(=O)Nc1c[nH]c(CN)n1 | CC(=O)Nc1c[n-]c(CN)n1 | 341.4 |
| benzyl | CC(=O)Nc1c[nH]c(Cc2ccccc2)n1 | CC(=O)Nc1c[n-]c(Cc2ccccc2)n1 | 341.5 |
| hydroxy | CC(=O)Nc1c[nH]c(O)n1 | CC(=O)Nc1c[n-]c(O)n1 | 341.8 |
| tert-butyl | CC(=O)Nc1c[nH]c(C(C)(C)C)n1 | CC(=O)Nc1c[n-]c(C(C)(C)C)n1 | 342.5 |
| methoxy | COc1nc(NC(C)=O)c[nH]1 | COc1nc(NC(C)=O)c[n-]1 | 342.7 |
| isopropyl | CC(=O)Nc1c[nH]c(C(C)C)n1 | CC(=O)Nc1c[n-]c(C(C)C)n1 | 343.0 |
| H | CC(=O)Nc1c[nH]cn1 | CC(=O)Nc1c[n-]cn1 | 343.2 |
| amino | CC(=O)Nc1c[nH]c(N)n1 | CC(=O)Nc1c[n-]c(N)n1 | 343.5 |
| ethyl | CCc1nc(NC(C)=O)c[nH]1 | CCc1nc(NC(C)=O)c[n-]1 | 343.6 |
| cyclopropyl | CC(=O)Nc1c[nH]c(C2CC2)n1 | CC(=O)Nc1c[n-]c(C2CC2)n1 | 345.4 |

### Proton affinity

| substituent | molecule | product | proton affinity (kcal/mol) |
| --- | --- | --- | --- |
| cyano | CC(=O)c1ccnc(C#N)c1 | CC(=O)c1cc[nH+]c(C#N)c1 | 206.4 |
| nitro | CC(=O)c1ccnc([N+](=O)[O-])c1 | CC(=O)c1cc[nH+]c([N+](=O)[O-])c1 | 206.5 |
| fluoro | CC(=O)c1ccnc(F)c1 | CC(=O)c1cc[nH+]c(F)c1 | 209.1 |
| trifluoromethyl | CC(=O)c1ccnc(C(F)(F)F)c1 | CC(=O)c1cc[nH+]c(C(F)(F)F)c1 | 210.4 |
| methylsulfonyl | CC(=O)c1ccnc(S(C)(=O)=O)c1 | CC(=O)c1cc[nH+]c(S(C)(=O)=O)c1 | 212.7 |
| chloro | CC(=O)c1ccnc(Cl)c1 | CC(=O)c1cc[nH+]c(Cl)c1 | 213.3 |
| bromo | CC(=O)c1ccnc(Br)c1 | CC(=O)c1cc[nH+]c(Br)c1 | 214.2 |
| formyl | CC(=O)c1ccnc(C=O)c1 | CC(=O)c1cc[nH+]c(C=O)c1 | 215.4 |
| carboxy | CC(=O)c1ccnc(C(=O)O)c1 | CC(=O)c1cc[nH+]c(C(=O)O)c1 | 215.8 |
| hydroxy | CC(=O)c1ccnc(O)c1 | CC(=O)c1cc[nH+]c(O)c1 | 216.0 |
| mercapto | CC(=O)c1ccnc(S)c1 | CC(=O)c1cc[nH+]c(S)c1 | 217.7 |
| carbamoyl | CC(=O)c1ccnc(C(N)=O)c1 | CC(=O)c1cc[nH+]c(C(N)=O)c1 | 217.8 |
| H | CC(=O)c1ccncc1 | CC(=O)c1cc[nH+]cc1 | 219.4 |
| acetyl | CC(=O)c1ccnc(C(C)=O)c1 | CC(=O)c1cc[nH+]c(C(C)=O)c1 | 219.6 |
| ethynyl | C#Cc1cc(C(C)=O)ccn1 | C#Cc1cc(C(C)=O)cc[nH+]1 | 220.0 |
| methoxy | COc1cc(C(C)=O)ccn1 | COc1cc(C(C)=O)cc[nH+]1 | 220.9 |
| methylthio | CSc1cc(C(C)=O)ccn1 | CSc1cc(C(C)=O)cc[nH+]1 | 221.7 |
| vinyl | C=Cc1cc(C(C)=O)ccn1 | C=Cc1cc(C(C)=O)cc[nH+]1 | 222.2 |
| acetoxy | CC(=O)Oc1cc(C(C)=O)ccn1 | CC(=O)Oc1cc(C(C)=O)cc[nH+]1 | 222.2 |
| methoxycarbonyl | COC(=O)c1cc(C(C)=O)ccn1 | COC(=O)c1cc(C(C)=O)cc[nH+]1 | 222.6 |
| amino | CC(=O)c1ccnc(N)c1 | CC(=O)c1cc[nH+]c(N)c1 | 223.7 |
| cyclopropyl | CC(=O)c1ccnc(C2CC2)c1 | CC(=O)c1cc[nH+]c(C2CC2)c1 | 223.9 |
| ethyl | CCc1cc(C(C)=O)ccn1 | CCc1cc(C(C)=O)cc[nH+]1 | 224.4 |
| isopropyl | CC(=O)c1ccnc(C(C)C)c1 | CC(=O)c1cc[nH+]c(C(C)C)c1 | 225.2 |
| hydroxymethyl | CC(=O)c1ccnc(CO)c1 | CC(=O)c1cc[nH+]c(CO)c1 | 225.2 |
| phenyl | CC(=O)c1ccnc(-c2ccccc2)c1 | CC(=O)c1cc[nH+]c(-c2ccccc2)c1 | 225.9 |
| tert-butyl | CC(=O)c1ccnc(C(C)(C)C)c1 | CC(=O)c1cc[nH+]c(C(C)(C)C)c1 | 226.7 |
| benzyl | CC(=O)c1ccnc(Cc2ccccc2)c1 | CC(=O)c1cc[nH+]c(Cc2ccccc2)c1 | 228.5 |
| dimethylamino | CC(=O)c1ccnc(N(C)C)c1 | CC(=O)c1cc[nH+]c(N(C)C)c1 | 230.1 |
| aminomethyl | CC(=O)c1ccnc(CN)c1 | CC(=O)c1cc[nH+]c(CN)c1 | 231.1 |